**Bonds broken and formed (calculated, gas phase, 298.15 K, bond dissociation enthalpies in kcal/mol, ±0.5 kcal/mol)**

CC(=O)NCC(N)CC=O + bromine, BrBr → CC(=O)NCC(N)CBr + O=CBr; broken C-C in CC(=O)NCC(N)CC=O 85.3, Br-Br in bromine, BrBr 46.0; formed C-Br in CC(=O)NCC(N)CBr 71.6, C-Br in O=CBr 67.7; ΔH 131.3 - 139.3 = -8.0 kcal/mol